Calculated conformers (gas phase, atoms numbered as in the SMILES, hydrogens last, machine-learned potential, ±0.1 kcal/mol):

CC(C)(C)/C=C/C(F)F

| conformer | shape | ΔE (kcal/mol) |
| --- | --- | --- |
| 1 | C1-C2-C5-C6 0°; C5-C6-C7-F8 -122° | 0.00 |
| 2 | C1-C2-C5-C6 120°; C5-C6-C7-F8 125° | 0.86 |

CC(C)(C)/C=C\C(F)F

| conformer | shape | ΔE (kcal/mol) |
| --- | --- | --- |
| 1 | C1-C2-C5-C6 -9°; C5-C6-C7-F8 160° | 0.00 |
| 2 | C1-C2-C5-C6 -157°; C5-C6-C7-F8 -45° | 2.33 |

CC(C)(C)/C=C/C1CCC1

| conformer | shape | ΔE (kcal/mol) |
| --- | --- | --- |
| 1 | C1-C2-C5-C6 0°; C5-C6-C7-C8 -128° | 0.00 |
| 2 | C1-C2-C5-C6 0°; C5-C6-C7-C8 131° | 1.05 |
| 3 | C1-C2-C5-C6 -121°; C5-C6-C7-C8 -53° | 2.02 |

CC(C)(C)/C=C\C1CCC1

| conformer | shape | ΔE (kcal/mol) |
| --- | --- | --- |
| 1 | C1-C2-C5-C6 59°; C5-C6-C7-C8 -121° | 0.00 |
| 2 | C1-C2-C5-C6 -26°; C5-C6-C7-C8 178° | 1.13 |
| 3 | C1-C2-C5-C6 107°; C5-C6-C7-C8 -82° | 2.05 |
| 4 | C1-C2-C5-C6 167°; C5-C6-C7-C8 -79° | 6.00 |

CC(C)(C)/C=C/[C@H]1CO1

| conformer | shape | ΔE (kcal/mol) |
| --- | --- | --- |
| 1 | C1-C2-C5-C6 0°; C5-C6-C7-C8 -71° | 0.00 |
| 2 | C1-C2-C5-C6 0°; C5-C6-C7-C8 38° | 1.34 |

CC(C)(C)/C=C\[C@H]1CO1

| conformer | shape | ΔE (kcal/mol) |
| --- | --- | --- |
| 1 | C1-C2-C5-C6 -1°; C5-C6-C7-C8 146° | 0.00 |
| 2 | C1-C2-C5-C6 88°; C5-C6-C7-C8 -124° | 0.93 |
| 3 | C1-C2-C5-C6 -28°; C5-C6-C7-C8 -132° | 1.00 |